Reaction enthalpies from bond strengths, computed (isolated molecules, 298.15 K, bond dissociation enthalpies in kcal/mol, machine-learned potential, ±0.5 kcal/mol)

CCC(O)CC(C)=O + hydrogen peroxide (OO) → CC(=O)CC(O)CCO + water (O): ΔH -63.3 kcal/mol
  broken: C-H in CCC(O)CC(C)=O 101.4, O-O in hydrogen peroxide (OO) 50.1
  formed: C-O in CC(=O)CC(O)CCO 96.2, H-O in water (O) 118.6